Conformers, calculated (gas phase, atoms numbered as in the SMILES, hydrogens last, ±0.004 eV)

CS[C@H]1CCCC[C@@H]1C(N)=O

conformer	shape	energy above the lowest (eV)
1	C1-S2-C3-C4 78°; C7-C8-C9-N10 115°; C8-C9-N10-H25 21°; S2 on C3 equatorial; C9 on C8 equatorial	0.000
2	C1-S2-C3-C4 88°; C7-C8-C9-N10 112°; C8-C9-N10-H25 22°; S2 on C3 equatorial; C9 on C8 equatorial	0.002
3	C1-S2-C3-C4 -55°; C7-C8-C9-N10 115°; C8-C9-N10-H25 22°; S2 on C3 equatorial; C9 on C8 equatorial	0.030
4	C1-S2-C3-C4 -75°; C7-C8-C9-N10 -67°; C8-C9-N10-H25 -170°; S2 on C3 equatorial; C9 on C8 equatorial	0.057
5	C1-S2-C3-C4 162°; C7-C8-C9-N10 -60°; C8-C9-N10-H25 172°; S2 on C3 equatorial; C9 on C8 equatorial	0.123

CS[C@H]1CCCC[C@H]1CN

conformer	shape	energy above the lowest (eV)
1	C1-S2-C3-C4 71°; C7-C8-C9-N10 176°; C8-C9-N10-H26 164°; S2 on C3 axial; C9 on C8 equatorial	0.000
2	C1-S2-C3-C4 71°; C7-C8-C9-N10 176°; C8-C9-N10-H26 -67°; S2 on C3 axial; C9 on C8 equatorial	0.024
3	C1-S2-C3-C4 73°; C7-C8-C9-N10 -68°; C8-C9-N10-H26 172°; S2 on C3 axial; C9 on C8 equatorial	0.053
4	C1-S2-C3-C4 138°; C7-C8-C9-N10 -63°; C8-C9-N10-H26 -54°; S2 on C3 axial; C9 on C8 equatorial	0.077
5	C1-S2-C3-C4 75°; C7-C8-C9-N10 45°; C8-C9-N10-H26 74°; S2 on C3 axial; C9 on C8 equatorial	0.101

CS[C@H]1CCCC[C@@H]1CN

conformer	shape	energy above the lowest (eV)
1	C1-S2-C3-C4 68°; C7-C8-C9-N10 -73°; C8-C9-N10-H26 -82°; S2 on C3 equatorial; C9 on C8 equatorial	0.000
2	C1-S2-C3-C4 -72°; C7-C8-C9-N10 -71°; C8-C9-N10-H26 -68°; S2 on C3 equatorial; C9 on C8 equatorial	0.031
3	C1-S2-C3-C4 -73°; C7-C8-C9-N10 61°; C8-C9-N10-H26 -76°; S2 on C3 equatorial; C9 on C8 equatorial	0.034
4	C1-S2-C3-C4 79°; C7-C8-C9-N10 -64°; C8-C9-N10-H26 -160°; S2 on C3 equatorial; C9 on C8 equatorial	0.038
5	C1-S2-C3-C4 65°; C7-C8-C9-N10 58°; C8-C9-N10-H26 -77°; S2 on C3 equatorial; C9 on C8 equatorial	0.049

CS[C@H]1CCCC[C@H]1Cl

conformer	shape	energy above the lowest (eV)
1	C1-S2-C3-C4 79°; S2 on C3 equatorial; Cl9 on C8 axial	0.000
2	C1-S2-C3-C4 140°; S2 on C3 axial; Cl9 on C8 equatorial	0.002
3	C1-S2-C3-C4 80°; S2 on C3 axial; Cl9 on C8 equatorial	0.051
4	C1-S2-C3-C4 -91°; S2 on C3 axial; Cl9 on C8 equatorial	0.213
5	C1-S2-C3-C4 -29°; S2 on C3 axial; Cl9 on C8 equatorial	0.227

CS[C@H]1CCCC[C@H]1NC(C)=O

conformer	shape	energy above the lowest (eV)
1	C1-S2-C3-C4 81°; C7-C8-N9-C10 -82°; C8-N9-C10-C11 177°; S2 on C3 axial; N9 on C8 equatorial	0.000
2	C1-S2-C3-C4 -177°; C7-C8-N9-C10 -79°; C8-N9-C10-C11 -171°; S2 on C3 equatorial; N9 on C8 axial	0.005
3	C1-S2-C3-C4 -178°; C7-C8-N9-C10 -77°; C8-N9-C10-C11 -168°; S2 on C3 equatorial; N9 on C8 axial	0.007
4	C1-S2-C3-C4 69°; C7-C8-N9-C10 -79°; C8-N9-C10-C11 -172°; S2 on C3 equatorial; N9 on C8 axial	0.070

CS[C@H]1CCCC[C@H]1O

conformer	shape	energy above the lowest (eV)
1	C1-S2-C3-C4 94°; C7-C8-O9-H23 78°; S2 on C3 axial; O9 on C8 equatorial	0.000
2	C1-S2-C3-C4 49°; C7-C8-O9-H23 168°; S2 on C3 equatorial; O9 on C8 axial	0.024
3	C1-S2-C3-C4 152°; C7-C8-O9-H23 -50°; S2 on C3 axial; O9 on C8 equatorial	0.073
4	C1-S2-C3-C4 -48°; C7-C8-O9-H23 -61°; S2 on C3 equatorial; O9 on C8 axial	0.091
5	C1-S2-C3-C4 158°; C7-C8-O9-H23 -172°; S2 on C3 axial; O9 on C8 equatorial	0.109